Electron affinities of radicals (computed, isolated molecules, 298.15 K, machine-learned potential, ±2 kJ/mol)

radical: anion; electron affinity (kJ/mol)
- [O]CCc1ccc(Br)o1: [O-]CCc1ccc(Br)o1; 218